Bonds broken and formed, calculated (gas phase, 298.15 K, bond dissociation enthalpies in kJ/mol, from a machine-learned potential, ±3 kJ/mol):

C=CCC(=O)Nc1cccc(CO)c1 + CCl → C + C=CCC(=O)Nc1cccc(CO)c1Cl: ΔH -23.9 kJ/mol
  broken: H-C in C=CCC(=O)Nc1cccc(CO)c1 474.3, C-Cl in CCl 349.7
  formed: H-C in C 438.0, C-Cl in C=CCC(=O)Nc1cccc(CO)c1Cl 409.9